# Reaction energies, calculated (isolated molecules, 298.15 K, ±3 kJ/mol)

{"reaction": "NCCC(=O)C(=O)O + methane, C = pyruvic acid, CC(=O)C(=O)O + ethylamine, CCN", "type": "exchange of groups with methane", "heat_of_reaction_kj_per_mol": 13}
{"reaction": "NCCC(=O)C(=O)O + methane, C = acetic acid, CC(=O)O + NCCC=O", "type": "exchange of groups with methane", "heat_of_reaction_kj_per_mol": 9}
{"reaction": "O=C(O)C(=O)CB(O)O + methylamine, CN = CN=C(CB(O)O)C(=O)O + water, O", "type": "imine formation with methylamine", "heat_of_reaction_kj_per_mol": -28}
{"reaction": "O=C(O)C(=O)CB(O)O + methanol, CO = COC(O)(CB(O)O)C(=O)O", "type": "addition of methanol to the carbonyl group", "heat_of_reaction_kj_per_mol": -33}
{"reaction": "O=C(O)C(=O)CC1CC1 + hydrogen cyanide, C#N = N#CC(O)(CC1CC1)C(=O)O", "type": "addition of hydrogen cyanide to the carbonyl group", "heat_of_reaction_kj_per_mol": -53}
{"reaction": "O=C(O)C(=O)CC1CC1 + methanol, CO = COC(=O)C(=O)CC1CC1 + water, O", "type": "esterification with methanol", "heat_of_reaction_kj_per_mol": -12}